**Computed conformers (gas phase, atoms numbered as in the SMILES, hydrogens last, machine-learned potential, ±0.4 kJ/mol)**

**CN(C)[C@H]1CCO[C@H](Cl)CC1**

conformer: shape | ΔE (kJ/mol)
1: C1-N2-C4-C5 156° | 0.00
2: C1-N2-C4-C5 42° | 4.43
3: C1-N2-C4-C5 177° | 15.72
4: C1-N2-C4-C5 73° | 20.19
5: C1-N2-C4-C5 -162° | 22.02

**CN(C)[C@H]1CCO[C@@H](Cl)CC1**

1: C1-N2-C4-C5 -53° | 0.00
2: C1-N2-C4-C5 70° | 2.58
3: C1-N2-C4-C5 77° | 4.52
4: C1-N2-C4-C5 -77° | 10.33
5: C1-N2-C4-C5 67° | 10.94

**CN(C)[C@H]1CCO[C@@H](/N=C/c2cccc(OC(F)(F)F)c2)C1**

1: C1-N2-C4-C5 58°; O7-C8-N9-C10 1°; N9-C10-C11-C12 177°; C14-C15-O16-C17 172°; C15-O16-C17-F18 -57°; N2 on C4 equatorial; N9 on C8 equatorial | 0.00
2: C1-N2-C4-C5 60°; O7-C8-N9-C10 2°; N9-C10-C11-C12 -179°; C14-C15-O16-C17 -2°; C15-O16-C17-F18 -60°; N2 on C4 equatorial; N9 on C8 equatorial | 1.18
3: C1-N2-C4-C5 -70°; O7-C8-N9-C10 1°; N9-C10-C11-C12 -2°; C14-C15-O16-C17 175°; C15-O16-C17-F18 -177°; N2 on C4 equatorial; N9 on C8 equatorial | 3.19
4: C1-N2-C4-C5 -56°; O7-C8-N9-C10 4°; N9-C10-C11-C12 3°; C14-C15-O16-C17 178°; C15-O16-C17-F18 62°; N2 on C4 equatorial; N9 on C8 equatorial | 3.62

**CN(C)[C@H]1CCO[C@@H](/N=C\c2cccc(OC(F)(F)F)c2)C1**

1: C1-N2-C4-C5 -70°; O7-C8-N9-C10 -93°; N9-C10-C11-C12 41°; C14-C15-O16-C17 94°; C15-O16-C17-F18 -179°; N2 on C4 equatorial; N9 on C8 equatorial | 0.00
2: C1-N2-C4-C5 164°; O7-C8-N9-C10 -92°; N9-C10-C11-C12 -142°; C14-C15-O16-C17 -2°; C15-O16-C17-F18 -59°; N2 on C4 equatorial; N9 on C8 equatorial | 0.16
3: C1-N2-C4-C5 62°; O7-C8-N9-C10 -94°; N9-C10-C11-C12 42°; C14-C15-O16-C17 -175°; C15-O16-C17-F18 177°; N2 on C4 equatorial; N9 on C8 equatorial | 0.65
4: C1-N2-C4-C5 165°; O7-C8-N9-C10 -95°; N9-C10-C11-C12 43°; C14-C15-O16-C17 -173°; C15-O16-C17-F18 -65°; N2 on C4 equatorial; N9 on C8 equatorial | 1.51
5: C1-N2-C4-C5 70°; O7-C8-N9-C10 -93°; N9-C10-C11-C12 40°; C14-C15-O16-C17 -167°; C15-O16-C17-F18 54°; N2 on C4 equatorial; N9 on C8 equatorial | 2.02